Electron affinities of radicals, calculated (isolated molecules, 298.15 K, ±3 kJ/mol)

radical,anion,electron affinity (kJ/mol)
COC(=O)c1ccc2cccc(C([NH])=O)c2c1,COC(=O)c1ccc2cccc(C([NH-])=O)c2c1,314.3